## Heats of reaction, calculated (gas phase, 298.15 K, ±3 kJ/mol)

reaction: reaction enthalpy (kJ/mol)
- C=CCNC(C)=O + bromine (BrBr) -> CC(=O)NCC(Br)CBr: -128
- C=CCNC(C)=O + water (O) -> C=CCN + acetic acid (CC(=O)O): 22
- C=CCNC(C)=O + 1,3-butadiene (C=CC=C) -> CC(=O)NCC1CC=CCC1: -170
- C=CCNC(C)=O + chlorine (ClCl) -> C=CC(Cl)NC(C)=O + hydrogen chloride (Cl): -128
- O=C(O)CCP(=O)(O)O + methane (C) -> acetic acid (CC(=O)O) + CCP(=O)(O)O: 15
- O=C(O)CCP(=O)(O)O + methylamine (CN) -> CNC(=O)CCP(=O)(O)O + water (O): -20
- O=C(O)CCP(=O)(O)O + methane (C) -> CCCP(=O)(O)O + formic acid (O=CO): 46
- O=C(O)CCP(=O)(O)O + chlorine (ClCl) -> O=C(O)C(Cl)CP(=O)(O)O + hydrogen chloride (Cl): -95
- acetamidobenzene (CC(=O)Nc1ccccc1) + chlorine (ClCl) -> O=C(CCl)Nc1ccccc1 + hydrogen chloride (Cl): -113
- acetamidobenzene (CC(=O)Nc1ccccc1) + nitric acid (O[N+](=O)[O-]) -> CC(=O)Nc1ccc([N+](=O)[O-])cc1 + water (O): -131
- acetamidobenzene (CC(=O)Nc1ccccc1) + methane (C) -> ethane (CC) + O=CNc1ccccc1: 36
- acetamidobenzene (CC(=O)Nc1ccccc1) + chlorine (ClCl) -> CC(=O)Nc1ccccc1Cl + hydrogen chloride (Cl): -127
- CC(C)COC(=O)NCC(C)(C)C + methane (C) -> isobutane (CC(C)C) + CCNC(=O)OCC(C)C: 25
- CC(C)COC(=O)NCC(C)(C)C + chlorine (ClCl) -> CC(C)(C)CNC(=O)OCC(C)(C)Cl + hydrogen chloride (Cl): -137
- CC(C)COC(=O)NCC(C)(C)C + chlorine (ClCl) -> CC(CCl)COC(=O)NCC(C)(C)C + hydrogen chloride (Cl): -118
- CC(C)COC(=O)NCC(C)(C)C + water (O) -> CC(C)(C)CNC(=O)O + CC(C)CO: 18
- CC(=O)Oc1ccc(O)cc1 + methane (C) -> ethane (CC) + O=COc1ccc(O)cc1: 42
- CC(=O)Oc1ccc(O)cc1 + chlorine (ClCl) -> CC(=O)Oc1ccc(O)c(Cl)c1 + hydrogen chloride (Cl): -126
- CC(=O)Oc1ccc(O)cc1 + nitric acid (O[N+](=O)[O-]) -> CC(=O)Oc1ccc(O)c([N+](=O)[O-])c1 + water (O): -138
- CC(=O)Oc1ccc(O)cc1 + chlorine (ClCl) -> O=C(CCl)Oc1ccc(O)cc1 + hydrogen chloride (Cl): -95
- CCc1ncc(OC)cn1 + methane (C) -> ethane (CC) + COc1cnc(C)nc1: 11
- CCc1ncc(OC)cn1 + chlorine (ClCl) -> COc1cnc(CCCl)nc1 + hydrogen chloride (Cl): -121
- CCc1ncc(OC)cn1 + nitric acid (O[N+](=O)[O-]) -> CCc1ncc(OC)c([N+](=O)[O-])n1 + water (O): -101
- CCc1ncc(OC)cn1 + chlorine (ClCl) -> CCc1ncc(OCCl)cn1 + hydrogen chloride (Cl): -124